## Conformers (computed, gas phase, atoms numbered as in the SMILES, hydrogens last, ±0.004 eV)

### CSc1nc(Cl)c(C=O)o1

{"conformer": "1", "shape": "C1-S2-C3-N4 1°; C5-C7-C8-O9 180°", "delta_e_ev": 0.000}
{"conformer": "2", "shape": "C1-S2-C3-N4 179°; C5-C7-C8-O9 -180°", "delta_e_ev": 0.037}
{"conformer": "3", "shape": "C1-S2-C3-N4 0°; C5-C7-C8-O9 0°", "delta_e_ev": 0.039}
{"conformer": "4", "shape": "C1-S2-C3-N4 179°; C5-C7-C8-O9 0°", "delta_e_ev": 0.113}

### O=C(O)[C@H]1C[C@@H]1CS(=O)(=O)c1cnon1

{"conformer": "1", "shape": "O1-C2-O3-H16 0°; O1-C2-C4-C5 -26°; C5-C6-C7-S8 -160°; C6-C7-S8-O9 -49°; C7-S8-C11-C12 -126°", "delta_e_ev": 0.000}
{"conformer": "2", "shape": "O1-C2-O3-H16 0°; O1-C2-C4-C5 -33°; C5-C6-C7-S8 90°; C6-C7-S8-O9 45°; C7-S8-C11-C12 130°", "delta_e_ev": 0.023}
{"conformer": "3", "shape": "O1-C2-O3-H16 0°; O1-C2-C4-C5 -37°; C5-C6-C7-S8 -144°; C6-C7-S8-O9 52°; C7-S8-C11-C12 144°", "delta_e_ev": 0.039}
{"conformer": "4", "shape": "O1-C2-O3-H16 0°; O1-C2-C4-C5 -33°; C5-C6-C7-S8 75°; C6-C7-S8-O9 174°; C7-S8-C11-C12 -146°", "delta_e_ev": 0.047}
{"conformer": "5", "shape": "O1-C2-O3-H16 -2°; O1-C2-C4-C5 -33°; C5-C6-C7-S8 -164°; C6-C7-S8-O9 -52°; C7-S8-C11-C12 102°", "delta_e_ev": 0.061}

### N#C[C@]12CCCC[C@H](CCO)[C@H]1[C@H]1C[C@H]1NCC[C@@H]2CO

{"conformer": "1", "shape": "C7-C8-C9-C10 67°; C8-C9-C10-O11 63°; C9-C10-O11-H35 73°; C18-C19-C20-O21 63°; C19-C20-O21-H49 -176°", "delta_e_ev": 0.000}
{"conformer": "2", "shape": "C7-C8-C9-C10 69°; C8-C9-C10-O11 173°; C9-C10-O11-H35 61°; C18-C19-C20-O21 -76°; C19-C20-O21-H49 50°", "delta_e_ev": 0.008}
{"conformer": "3", "shape": "C7-C8-C9-C10 68°; C8-C9-C10-O11 63°; C9-C10-O11-H35 74°; C18-C19-C20-O21 59°; C19-C20-O21-H49 71°", "delta_e_ev": 0.014}
{"conformer": "4", "shape": "C7-C8-C9-C10 67°; C8-C9-C10-O11 62°; C9-C10-O11-H35 71°; C18-C19-C20-O21 -72°; C19-C20-O21-H49 174°", "delta_e_ev": 0.031}
{"conformer": "5", "shape": "C7-C8-C9-C10 74°; C8-C9-C10-O11 -71°; C9-C10-O11-H35 -67°; C18-C19-C20-O21 59°; C19-C20-O21-H49 73°", "delta_e_ev": 0.059}

### N#C[C@]12CCCC[C@H](CCO)[C@@H]1[C@@H]1C[C@H]1NCC[C@@H]2CO

{"conformer": "1", "shape": "C7-C8-C9-C10 90°; C8-C9-C10-O11 -174°; C9-C10-O11-H35 -178°; C18-C19-C20-O21 -56°; C19-C20-O21-H49 -49°", "delta_e_ev": 0.000}
{"conformer": "2", "shape": "C7-C8-C9-C10 174°; C8-C9-C10-O11 -53°; C9-C10-O11-H35 -65°; C18-C19-C20-O21 -70°; C19-C20-O21-H49 51°", "delta_e_ev": 0.015}
{"conformer": "3", "shape": "C7-C8-C9-C10 81°; C8-C9-C10-O11 -180°; C9-C10-O11-H35 52°; C18-C19-C20-O21 -67°; C19-C20-O21-H49 173°", "delta_e_ev": 0.041}
{"conformer": "4", "shape": "C7-C8-C9-C10 76°; C8-C9-C10-O11 -179°; C9-C10-O11-H35 63°; C18-C19-C20-O21 -71°; C19-C20-O21-H49 52°", "delta_e_ev": 0.057}
{"conformer": "5", "shape": "C7-C8-C9-C10 174°; C8-C9-C10-O11 83°; C9-C10-O11-H35 45°; C18-C19-C20-O21 158°; C19-C20-O21-H49 -73°; hydrogen bond O11-H···N1 2.28 Å", "delta_e_ev": 0.068}

### N#C[C@]12CCCC[C@@H](CCO)[C@H]1[C@H]1C[C@H]1NCC[C@H]2CO

{"conformer": "1", "shape": "C7-C8-C9-C10 -174°; C8-C9-C10-O11 -85°; C9-C10-O11-H35 -178°; C18-C19-C20-O21 64°; C19-C20-O21-H49 94°", "delta_e_ev": 0.000}
{"conformer": "2", "shape": "C7-C8-C9-C10 -67°; C8-C9-C10-O11 -176°; C9-C10-O11-H35 62°; C18-C19-C20-O21 64°; C19-C20-O21-H49 96°", "delta_e_ev": 0.021}
{"conformer": "3", "shape": "C7-C8-C9-C10 -60°; C8-C9-C10-O11 -50°; C9-C10-O11-H35 -57°; C18-C19-C20-O21 -157°; C19-C20-O21-H49 -90°; hydrogen bond O21-H···N1 2.24 Å", "delta_e_ev": 0.029}
{"conformer": "4", "shape": "C7-C8-C9-C10 -70°; C8-C9-C10-O11 -178°; C9-C10-O11-H35 62°; C18-C19-C20-O21 -157°; C19-C20-O21-H49 -92°; hydrogen bond O21-H···N1 2.26 Å", "delta_e_ev": 0.058}
{"conformer": "5", "shape": "C7-C8-C9-C10 -174°; C8-C9-C10-O11 -86°; C9-C10-O11-H35 -179°; C18-C19-C20-O21 -56°; C19-C20-O21-H49 -64°", "delta_e_ev": 0.094}

### COC[C@@H]1C=C[C@H](N)C=C1

{"conformer": "1", "shape": "C1-O2-C3-C4 177°; O2-C3-C4-C5 -63°; C6-C7-N8-H20 61°", "delta_e_ev": 0.000}
{"conformer": "2", "shape": "C1-O2-C3-C4 -176°; O2-C3-C4-C5 -172°; C6-C7-N8-H20 61°", "delta_e_ev": 0.005}
{"conformer": "3", "shape": "C1-O2-C3-C4 179°; O2-C3-C4-C5 62°; C6-C7-N8-H20 -57°", "delta_e_ev": 0.035}
{"conformer": "4", "shape": "C1-O2-C3-C4 -78°; O2-C3-C4-C5 -59°; C6-C7-N8-H20 -56°", "delta_e_ev": 0.052}
{"conformer": "5", "shape": "C1-O2-C3-C4 -176°; O2-C3-C4-C5 -172°; C6-C7-N8-H20 61°", "delta_e_ev": 0.097}